Calculated heats of reaction (gas phase, 298.15 K, ±2 kJ/mol):

reaction: ΔH (kJ/mol)
CO[SiH2]NC(C)=O + chlorine, ClCl = CC(=O)N[SiH2]OCCl + hydrogen chloride, Cl: -130.9
CO[SiH2]NC(C)=O + chlorine, ClCl = CO[SiH2]NC(=O)CCl + hydrogen chloride, Cl: -110.6
CO[SiH2]NC(C)=O + methane, C = ethane, CC + CO[SiH2]NC=O: 39.0
CO[SiH2]NC(C)=O + water, O = acetic acid, CC(=O)O + CO[SiH2]N: 10.0
CO[SiH2]OC(C)=O + chlorine, ClCl = CC(=O)O[SiH2]OCCl + hydrogen chloride, Cl: -128.6
CO[SiH2]OC(C)=O + chlorine, ClCl = CO[SiH2]OC(=O)CCl + hydrogen chloride, Cl: -96.3
CO[SiH2]OC(C)=O + methane, C = ethane, CC + CO[SiH2]OC=O: 43.8
CO[SiH2]OCC#N + chlorine, ClCl = N#CCO[SiH2]OCCl + hydrogen chloride, Cl: -126.6
CO[SiH2]OCC#N + methane, C = hydrogen cyanide, C#N + CCO[SiH2]OC: 19.0
CO[SiH2]OCC#N + methane, C = acetonitrile, CC#N + CO[SiH2]OC: -0.9
CO[SiH2]OCC#N + water, O = CO[SiH2]OCC(N)=O: -93.0
CO[SiH2]OCCCl + methane, C = CCO[SiH2]OC + chloromethane, CCl: 16.1
CO[SiH2]OCCCl + chlorine, ClCl = CO[SiH2]OC(Cl)CCl + hydrogen chloride, Cl: -132.9
CO[SiH2]OCCCl = C=CO[SiH2]OC + hydrogen chloride, Cl: 47.9
CO[SiH2]OCCCl + water, O = CO[SiH2]OCCO + hydrogen chloride, Cl: 15.3
CO[SiH2]S + chlorine, ClCl = S[SiH2]OCCl + hydrogen chloride, Cl: -130.7
CO[SiH2]S(C)(=O)=O + chlorine, ClCl = CS(=O)(=O)[SiH2]OCCl + hydrogen chloride, Cl: -125.4
CO[SiH2]S(C)(=O)=O + chlorine, ClCl = CO[SiH2]S(=O)(=O)CCl + hydrogen chloride, Cl: -97.6
CO[SiH2]SC + chlorine, ClCl = CO[SiH2]SCCl + hydrogen chloride, Cl: -109.8
CO[SiH2]SC + chlorine, ClCl = CS[SiH2]OCCl + hydrogen chloride, Cl: -130.0
CO[SiH2][Si](C)(C)C + chlorine, ClCl = CO[SiH2][Si](C)(C)CCl + hydrogen chloride, Cl: -108.0
CO[SiH2][Si](C)(C)C + chlorine, ClCl = C[Si](C)(C)[SiH2]OCCl + hydrogen chloride, Cl: -132.8
CO[SiH2]c1ccc(F)cc1 + nitric acid, O[N+](=O)[O-] = CO[SiH2]c1ccc(F)c([N+](=O)[O-])c1 + water, O: -96.2
CO[SiH2]c1ccc(F)cc1 + chlorine, ClCl = CO[SiH2]c1ccc(F)c(Cl)c1 + hydrogen chloride, Cl: -111.6
CO[SiH2]c1ccc(F)cc1 + nitric acid, O[N+](=O)[O-] = CO[SiH2]c1ccc(F)cc1[N+](=O)[O-] + water, O: -137.7
CO[SiH2]c1ccc(F)cc1 + chlorine, ClCl = CO[SiH2]c1ccc(F)cc1Cl + hydrogen chloride, Cl: -124.9
CO[SiH2]c1ccccc1 + chlorine, ClCl = ClCO[SiH2]c1ccccc1 + hydrogen chloride, Cl: -134.3
CO[SiH2]c1ccccc1 + chlorine, ClCl = CO[SiH2]c1ccc(Cl)cc1 + hydrogen chloride, Cl: -123.8
CO[SiH2]c1ccccc1 + nitric acid, O[N+](=O)[O-] = CO[SiH2]c1ccccc1[N+](=O)[O-] + water, O: -143.8
CO[SiH2]c1ccccc1 + nitric acid, O[N+](=O)[O-] = CO[SiH2]c1cccc([N+](=O)[O-])c1 + water, O: -126.8
CO[SiH2]c1ccco1 + chlorine, ClCl = CO[SiH2]c1occc1Cl + hydrogen chloride, Cl: -111.0
CO[SiH2]c1ccco1 + nitric acid, O[N+](=O)[O-] = CO[SiH2]c1cc([N+](=O)[O-])co1 + water, O: -112.2
CO[SiH2]c1ccco1 + chlorine, ClCl = ClCO[SiH2]c1ccco1 + hydrogen chloride, Cl: -129.1
CO[SiH2]c1ccco1 + nitric acid, O[N+](=O)[O-] = CO[SiH2]c1ccc([N+](=O)[O-])o1 + water, O: -104.5
CO[SiH2]c1cccs1 + chlorine, ClCl = ClCO[SiH2]c1cccs1 + hydrogen chloride, Cl: -133.5
CO[SiH2]c1cccs1 + nitric acid, O[N+](=O)[O-] = CO[SiH2]c1sccc1[N+](=O)[O-] + water, O: -133.2
CO[SiH2]c1cccs1 + chlorine, ClCl = CO[SiH2]c1cc(Cl)cs1 + hydrogen chloride, Cl: -114.8
CO[SiH2]c1cccs1 + chlorine, ClCl = CO[SiH2]c1ccc(Cl)s1 + hydrogen chloride, Cl: -106.4